## Geometry and vibrations (calculated, gas phase, Å, at the energy minimum)

### Cl[C@H]1CNC[C@@]2(/C=N/c3ccc4ccncc4c3)NCC[C@H]12, C17H19ClN4

41
Cl[C@H]1CNC[C@@]2(/C=N/c3ccc4ccncc4c3)NCC[C@H]12
C -1.339 2.941 -0.997
H 1.887 2.118 3.015
C -0.383 3.095 0.172
Cl 1.508 4.696 -0.941
H -0.701 3.966 0.757
C 0.728 -5.239 -1.958
H -2.594 1.062 1.203
C 1.108 3.217 -0.014
H -3.301 3.330 -0.134
N -2.197 1.982 1.060
C 0.347 -2.248 0.218
H -0.487 2.939 2.866
N 2.205 -5.434 -0.065
H 1.417 4.251 1.823
H -1.474 3.861 -1.559
C -0.064 2.044 2.393
H -1.169 -3.617 -3.089
C -0.749 1.875 1.036
C -0.607 -1.525 -0.458
H 2.063 -6.858 -1.560
N 1.375 2.134 2.146
H 2.188 -3.911 1.299
H 0.750 -1.882 1.154
C 1.752 3.309 1.367
C -2.623 2.490 -0.274
H 0.801 0.397 0.379
H 2.835 3.340 1.274
H -0.982 2.169 -1.680
H -3.146 1.718 -0.839
H -0.256 1.189 3.042
H -1.938 -1.463 -2.145
C 0.784 -3.493 -0.291
H 0.346 -5.664 -2.876
C 1.763 -4.278 0.371
C -0.275 0.574 0.422
C 0.247 -3.993 -1.498
C 1.680 -5.903 -1.229
N -1.112 -0.295 0.015
C -1.170 -2.042 -1.653
H 1.525 2.389 -0.584
C -0.745 -3.235 -2.170

Frequencies (harmonic, cm-1): 16, 31, 44, 72, 98, 120, 141, 173, 181, 187, 202, 247, 285, 306, 335, 345, 355, 372, 409, 446, 461, 476, 481, 497, 505, 524, 569, 591, 607, 643, 660, 673, 747, 772, 787, 798, 806, 814, 845, 860, 865, 876, 897, 924, 931, 947, 950, 952, 960, 982, 985, 991, 999, 1029, 1048, 1055, 1072, 1120, 1149, 1153, 1158, 1160, 1163, 1176, 1206, 1210, 1228, 1234, 1239, 1253, 1261, 1274, 1290, 1292, 1294, 1318, 1342, 1351, 1357, 1366, 1383, 1386, 1410, 1422, 1429, 1452, 1467, 1479, 1483, 1502, 1506, 1513, 1526, 1541, 1609, 1632, 1670, 1689, 2967, 2982, 3015, 3049, 3057, 3074, 3082, 3090, 3099, 3110, 3128, 3144, 3176, 3180, 3183, 3198, 3201, 3531, 3560
Zero-point energy: 9.265 eV
Entropy at 298.15 K (vibrations below 60 cm^-1 counted as 60): 570.5 J/(mol K)
Rotational constants (GHz): 0.518, 0.120, 0.114

### CO[C@H]1CCc2c(noc2CCO)C1, C10H15NO3

29
CO[C@H]1CCc2c(noc2CCO)C1
H -0.055 -1.954 0.090
C -2.799 0.100 1.264
N -0.185 2.245 -0.063
H -1.759 0.014 3.153
H 4.274 -0.729 -0.964
C 1.357 0.972 -1.514
H -3.715 0.552 0.879
C 3.604 -0.509 -0.128
O -2.906 1.741 3.076
O 2.302 -0.984 -0.387
H 2.490 -0.626 -2.403
H 2.185 1.590 -1.170
C -2.716 0.378 2.764
H 0.864 -2.395 -2.088
H -2.253 2.251 2.589
H 3.621 0.566 0.065
C 0.177 1.117 -0.612
H -2.855 -0.976 1.093
H -3.513 -0.161 3.273
C -1.621 0.618 0.522
H 0.055 -1.001 -2.801
C 1.751 -0.505 -1.602
C -0.464 -1.365 -0.731
H -1.398 -1.835 -1.040
C 0.534 -1.376 -1.894
H 3.958 -1.027 0.759
H 1.096 1.321 -2.516
C -0.690 0.041 -0.278
O -1.343 1.937 0.663

Frequencies (harmonic, cm-1): 22, 43, 79, 103, 123, 154, 195, 209, 244, 283, 325, 358, 374, 398, 435, 447, 498, 524, 560, 650, 670, 694, 721, 758, 847, 864, 891, 919, 954, 955, 968, 983, 1047, 1080, 1082, 1102, 1106, 1149, 1169, 1181, 1187, 1204, 1220, 1242, 1262, 1266, 1301, 1330, 1354, 1371, 1382, 1384, 1393, 1399, 1440, 1467, 1469, 1477, 1486, 1488, 1497, 1507, 1518, 1518, 1547, 1693, 2997, 3004, 3013, 3045, 3048, 3051, 3053, 3067, 3091, 3102, 3106, 3106, 3113, 3141, 3810
Zero-point energy: 6.715 eV
Entropy at 298.15 K (vibrations below 60 cm^-1 counted as 60): 478.7 J/(mol K)
Rotational constants (GHz): 1.369, 0.389, 0.371

### ON[C@](O)(C(F)F)[C@H](O)n1cncn1, C5H8F2N4O3

22
ON[C@](O)(C(F)F)[C@H](O)n1cncn1
F -0.624 1.497 -1.454
N 1.912 0.782 -0.195
H -3.307 -1.291 0.890
C 1.676 -0.928 -1.562
C 0.157 -0.772 0.460
C 2.760 0.820 -1.209
H -1.587 -0.162 2.409
H 1.271 -1.845 -1.955
O -2.385 -1.397 1.136
O 0.664 -1.121 1.708
H -2.390 1.416 -0.538
O -0.358 1.454 1.267
C -0.900 0.346 0.611
N 2.655 -0.213 -2.080
C -1.517 0.793 -0.720
N 1.216 -0.355 -0.440
H -0.303 -1.656 0.030
F -1.881 -0.283 -1.464
H 3.471 1.619 -1.318
N -1.993 -0.067 1.483
H 0.986 -0.314 2.125
H 0.474 1.678 0.815

Frequencies (harmonic, cm-1): 35, 59, 89, 114, 125, 186, 197, 228, 245, 284, 305, 325, 373, 404, 423, 463, 507, 573, 596, 632, 669, 690, 719, 830, 849, 876, 910, 914, 971, 1031, 1038, 1110, 1123, 1125, 1151, 1171, 1208, 1234, 1246, 1270, 1313, 1315, 1363, 1376, 1386, 1400, 1403, 1441, 1466, 1482, 1505, 1550, 3125, 3159, 3270, 3276, 3500, 3608, 3781, 3838
Zero-point energy: 4.392 eV
Entropy at 298.15 K (vibrations below 60 cm^-1 counted as 60): 470.6 J/(mol K)
Rotational constants (GHz): 1.144, 0.591, 0.526

### CCCNS(=O)(=O)CNC(C)=O, C6H14N2O3S

26
CCCNS(=O)(=O)CNC(C)=O
H -3.277 -2.650 0.193
C 0.126 2.136 0.760
H 0.155 0.017 -1.444
H 3.975 1.390 0.199
O -2.111 2.293 -0.521
H -0.939 -0.700 0.727
H -2.301 -3.957 -0.470
H -2.450 -0.211 -0.070
C -2.256 -2.975 -0.004
C 2.052 0.646 0.897
H -2.037 -1.880 -1.855
H -0.057 3.170 1.046
C -1.452 -0.614 -0.234
N -0.750 0.324 -1.117
H -1.747 -3.081 0.954
H -0.518 -2.334 -1.098
C 3.518 0.484 0.588
H 4.029 0.184 1.500
O 1.385 -0.251 1.383
N 1.524 1.872 0.613
S -0.763 1.910 -0.785
H -0.297 1.463 1.502
H 3.633 -0.319 -0.137
C -1.531 -1.977 -0.894
H 2.064 2.515 0.060
O 0.025 2.546 -1.794

Frequencies (harmonic, cm-1): 13, 24, 35, 69, 82, 101, 114, 175, 206, 240, 250, 300, 313, 337, 352, 468, 482, 493, 508, 552, 595, 620, 656, 764, 771, 841, 894, 917, 935, 994, 1023, 1061, 1064, 1103, 1146, 1152, 1176, 1188, 1247, 1273, 1289, 1323, 1330, 1354, 1389, 1409, 1417, 1422, 1447, 1456, 1480, 1495, 1500, 1510, 1513, 1525, 1555, 1748, 3031, 3039, 3042, 3061, 3081, 3087, 3112, 3121, 3125, 3146, 3152, 3159, 3572, 3647
Zero-point energy: 5.894 eV
Entropy at 298.15 K (vibrations below 60 cm^-1 counted as 60): 506.2 J/(mol K)
Rotational constants (GHz): 0.875, 0.645, 0.427